**Computed deprotonation enthalpies (gas phase, 298.15 K, machine-learned potential, ±0.018 eV)**

O=S(=O)(O)CCl:

| ion formed | atom | deprotonation enthalpy (eV) |
| --- | --- | --- |
| O=S(=O)([O-])CCl | O | 13.471 |
| O=S(=O)(O)[CH-]Cl | C | 15.320 |

O=S(=O)(O)CF:

| ion formed | atom | deprotonation enthalpy (eV) |
| --- | --- | --- |
| O=S(=O)([O-])CF | O | 13.519 |
| O=S(=O)(O)[CH-]F | C | 15.698 |

O=S(=O)(O)CO:

| ion formed | atom | deprotonation enthalpy (eV) |
| --- | --- | --- |
| O=S(=O)([O-])CO | O | 13.557 |
| O=S(=O)(O)[CH-]O | C | 15.922 |

O=S(=O)(O)CS:

| ion formed | atom | deprotonation enthalpy (eV) |
| --- | --- | --- |
| O=S(=O)([O-])CS | O | 13.583 |
| O=S(=O)(O)C[S-] | S | 14.015 |
| O=S(=O)(O)[CH-]S | C | 15.272 |

O=S(=O)(O)C[SiH3]:

| ion formed | atom | deprotonation enthalpy (eV) |
| --- | --- | --- |
| O=S(=O)([O-])C[SiH3] | O | 13.639 |
| O=S(=O)(O)[CH-][SiH3] | C | 15.073 |

O=[N+]([O-])CS(=O)(=O)O:

| ion formed | atom | deprotonation enthalpy (eV) |
| --- | --- | --- |
| O=[N+]([O-])CS(=O)(=O)[O-] | O | 13.192 |

C#CCCS(C)(=O)=O:

| ion formed | atom | deprotonation enthalpy (eV) |
| --- | --- | --- |
| C#CCCS([CH2-])(=O)=O | C | 15.713 |
| C#CC[CH-]S(C)(=O)=O | C | 15.778 |
| [C-]#CCCS(C)(=O)=O | C | 15.865 |

C=CCCS(C)(=O)=O:

| ion formed | atom | deprotonation enthalpy (eV) |
| --- | --- | --- |
| C=CCCS([CH2-])(=O)=O | C | 15.827 |
| C=CC[CH-]S(C)(=O)=O | C | 15.872 |